Computed enthalpies of homolysis (gas phase, 298.15 K, ±0.4 kcal/mol)

FCC=CCCl

{"bond": "C-F", "radicals_formed": "[F] (fluorine atom) + [CH2]C=CCCl", "enthalpy_of_homolysis_kcal_per_mol": 96.5}
{"bond": "C-C", "radicals_formed": "[CH2]F + [CH]=CCCl", "enthalpy_of_homolysis_kcal_per_mol": 102.6}
{"bond": "C-C", "radicals_formed": "[CH]=CCF + [CH2]Cl", "enthalpy_of_homolysis_kcal_per_mol": 99.6}
{"bond": "C-Cl", "radicals_formed": "[CH2]C=CCF + [Cl] (chlorine atom)", "enthalpy_of_homolysis_kcal_per_mol": 69.3}
{"bond": "C-H", "radicals_formed": "F[CH]C=CCCl + [H] (hydrogen atom)", "enthalpy_of_homolysis_kcal_per_mol": 83.9}
{"bond": "C-H", "radicals_formed": "FC[C]=CCCl + [H] (hydrogen atom)", "enthalpy_of_homolysis_kcal_per_mol": 110.6}
{"bond": "C-H", "radicals_formed": "FCC=[C]CCl + [H] (hydrogen atom)", "enthalpy_of_homolysis_kcal_per_mol": 108.8}
{"bond": "C-H", "radicals_formed": "FCC=C[CH]Cl + [H] (hydrogen atom)", "enthalpy_of_homolysis_kcal_per_mol": 83.6}

N#CC=CB(O)O

{"bond": "C-C", "radicals_formed": "[C]#N + [CH]=CB(O)O", "enthalpy_of_homolysis_kcal_per_mol": 130.8}
{"bond": "C-B", "radicals_formed": "[CH]=CC#N + O[B]O", "enthalpy_of_homolysis_kcal_per_mol": 119.7}
{"bond": "B-O", "radicals_formed": "N#CC=C[B]O + [OH] (hydroxyl radical)", "enthalpy_of_homolysis_kcal_per_mol": 150.1}
{"bond": "C-H", "radicals_formed": "N#C[C]=CB(O)O + [H] (hydrogen atom)", "enthalpy_of_homolysis_kcal_per_mol": 105.3}
{"bond": "C-H", "radicals_formed": "N#CC=[C]B(O)O + [H] (hydrogen atom)", "enthalpy_of_homolysis_kcal_per_mol": 108.3}
{"bond": "O-H", "radicals_formed": "N#CC=CB([O])O + [H] (hydrogen atom)", "enthalpy_of_homolysis_kcal_per_mol": 118.3}

N#CC=CC(N)=O

{"bond": "C-C", "radicals_formed": "[C]#N + [CH]=CC(N)=O", "enthalpy_of_homolysis_kcal_per_mol": 130.8}
{"bond": "C-C", "radicals_formed": "[CH]=CC#N + N[C]=O", "enthalpy_of_homolysis_kcal_per_mol": 100.6}
{"bond": "C-N", "radicals_formed": "N#CC=C[C]=O + [NH2] (amino radical)", "enthalpy_of_homolysis_kcal_per_mol": 100.4}
{"bond": "C-H", "radicals_formed": "N#C[C]=CC(N)=O + [H] (hydrogen atom)", "enthalpy_of_homolysis_kcal_per_mol": 107.0}
{"bond": "C-H", "radicals_formed": "N#CC=[C]C(N)=O + [H] (hydrogen atom)", "enthalpy_of_homolysis_kcal_per_mol": 112.0}
{"bond": "N-H", "radicals_formed": "N#CC=CC([NH])=O + [H] (hydrogen atom)", "enthalpy_of_homolysis_kcal_per_mol": 113.0}

N#CC=CC1CC1

{"bond": "C-C", "radicals_formed": "[C]#N + [CH]=CC1CC1", "enthalpy_of_homolysis_kcal_per_mol": 132.4}
{"bond": "C-C", "radicals_formed": "[CH]=CC#N + [CH]1CC1", "enthalpy_of_homolysis_kcal_per_mol": 113.7}
{"bond": "C-H", "radicals_formed": "N#C[C]=CC1CC1 + [H] (hydrogen atom)", "enthalpy_of_homolysis_kcal_per_mol": 106.5}
{"bond": "C-H", "radicals_formed": "N#CC=[C]C1CC1 + [H] (hydrogen atom)", "enthalpy_of_homolysis_kcal_per_mol": 107.7}
{"bond": "C-H", "radicals_formed": "N#CC=C[C]1CC1 + [H] (hydrogen atom)", "enthalpy_of_homolysis_kcal_per_mol": 91.7}
{"bond": "C-H", "radicals_formed": "N#CC=CC1[CH]C1 + [H] (hydrogen atom)", "enthalpy_of_homolysis_kcal_per_mol": 107.4}

N#CC=CC1CCC1

{"bond": "C-C", "radicals_formed": "[C]#N + [CH]=CC1CCC1", "enthalpy_of_homolysis_kcal_per_mol": 133.6}
{"bond": "C-C", "radicals_formed": "[CH]=CC#N + [CH]1CCC1", "enthalpy_of_homolysis_kcal_per_mol": 106.3}
{"bond": "C-H", "radicals_formed": "N#C[C]=CC1CCC1 + [H] (hydrogen atom)", "enthalpy_of_homolysis_kcal_per_mol": 107.1}
{"bond": "C-H", "radicals_formed": "N#CC=[C]C1CCC1 + [H] (hydrogen atom)", "enthalpy_of_homolysis_kcal_per_mol": 109.6}
{"bond": "C-H", "radicals_formed": "N#CC=C[C]1CCC1 + [H] (hydrogen atom)", "enthalpy_of_homolysis_kcal_per_mol": 81.7}
{"bond": "C-H", "radicals_formed": "N#CC=CC1[CH]CC1 + [H] (hydrogen atom)", "enthalpy_of_homolysis_kcal_per_mol": 100.8}
{"bond": "C-H", "radicals_formed": "N#CC=CC1C[CH]C1 + [H] (hydrogen atom)", "enthalpy_of_homolysis_kcal_per_mol": 100.5}

N#CC=CC=[N+]=[N-]

{"bond": "C-C", "radicals_formed": "[C]#N + [CH]=CC=[N+]=[N-]", "enthalpy_of_homolysis_kcal_per_mol": 136.1}
{"bond": "C-C", "radicals_formed": "[CH]=CC#N + [CH]=[N+]=[N-]", "enthalpy_of_homolysis_kcal_per_mol": 108.1}
{"bond": "C-H", "radicals_formed": "N#C[C]=CC=[N+]=[N-] + [H] (hydrogen atom)", "enthalpy_of_homolysis_kcal_per_mol": 109.2}
{"bond": "C-H", "radicals_formed": "N#CC=[C]C=[N+]=[N-] + [H] (hydrogen atom)", "enthalpy_of_homolysis_kcal_per_mol": 107.6}
{"bond": "C-H", "radicals_formed": "N#CC=C[C]=[N+]=[N-] + [H] (hydrogen atom)", "enthalpy_of_homolysis_kcal_per_mol": 97.0}

N#CC=CN

{"bond": "C-C", "radicals_formed": "[C]#N + [CH]=CN", "enthalpy_of_homolysis_kcal_per_mol": 139.0}
{"bond": "C-N", "radicals_formed": "[CH]=CC#N + [NH2] (amino radical)", "enthalpy_of_homolysis_kcal_per_mol": 110.5}
{"bond": "C-H", "radicals_formed": "N#C[C]=CN + [H] (hydrogen atom)", "enthalpy_of_homolysis_kcal_per_mol": 110.7}
{"bond": "C-H", "radicals_formed": "N#CC=[C]N + [H] (hydrogen atom)", "enthalpy_of_homolysis_kcal_per_mol": 110.6}
{"bond": "N-H", "radicals_formed": "N#CC=C[NH] + [H] (hydrogen atom)", "enthalpy_of_homolysis_kcal_per_mol": 91.8}

N#CC=C[N+](=O)[O-]

{"bond": "C-C", "radicals_formed": "[C]#N + [CH]=C[N+](=O)[O-]", "enthalpy_of_homolysis_kcal_per_mol": 129.7}
{"bond": "C-H", "radicals_formed": "N#C[C]=C[N+](=O)[O-] + [H] (hydrogen atom)", "enthalpy_of_homolysis_kcal_per_mol": 109.3}
{"bond": "C-H", "radicals_formed": "N#CC=[C][N+](=O)[O-] + [H] (hydrogen atom)", "enthalpy_of_homolysis_kcal_per_mol": 118.8}
{"bond": "C-N", "radicals_formed": "[CH]=CC#N + O=[N+][O-]", "enthalpy_of_homolysis_kcal_per_mol": 68.8}